**Proton affinities of O=C(O)c1ccncc1S, computed (isolated molecules, 298.15 K, ±0.5 kcal/mol)**

ion formed            atom  proton affinity (kcal/mol)
O=C(O)c1cc[nH+]cc1S   N     218.1
OC(=[OH+])c1ccncc1S   O     195.2
O=C(O)c1ccncc1[SH2+]  S     180.6
O=C([OH2+])c1ccncc1S  O     175.2